# Computed vibrations (isolated molecules, harmonic)

## O=C(/C=C/c1cccs1)OCC1CC1, C11H12O2S

Vibrational wavenumbers, cm⁻¹: 28, 30, 59, 75, 87, 106, 152, 201, 254, 262, 312, 333, 374, 444, 495, 541, 579, 611, 698, 714, 732, 734, 772, 783, 818, 842, 852, 874, 877, 920, 920, 951, 962, 1001, 1034, 1043, 1061, 1065, 1086, 1100, 1138, 1188, 1205, 1221, 1227, 1235, 1262, 1309, 1319, 1333, 1383, 1402, 1443, 1470, 1478, 1498, 1522, 1561, 1683, 1768, 3076, 3132, 3147, 3154, 3167, 3174, 3195, 3213, 3229, 3235, 3250, 3255
Zero-point energy: 542 kJ/mol
Entropy at 298.15 K (vibrations below 60 cm^-1 counted as 60): 492.1 J/(mol K)
Rotational constants (GHz): 2.132, 0.206, 0.199

## O=C(/C=C\c1cccs1)OCC1CC1, C11H12O2S

Vibrational wavenumbers, cm⁻¹: 19, 32, 59, 76, 83, 142, 185, 193, 243, 252, 335, 371, 394, 474, 496, 557, 580, 609, 688, 718, 729, 758, 782, 797, 824, 833, 852, 877, 877, 924, 945, 952, 961, 1005, 1024, 1042, 1057, 1062, 1086, 1094, 1138, 1140, 1200, 1206, 1223, 1233, 1249, 1308, 1319, 1382, 1402, 1439, 1446, 1477, 1485, 1498, 1521, 1557, 1662, 1762, 3076, 3132, 3138, 3147, 3155, 3174, 3203, 3221, 3234, 3251, 3253, 3273
Zero-point energy: 544 kJ/mol
Entropy at 298.15 K (vibrations below 60 cm^-1 counted as 60): 487.0 J/(mol K)
Rotational constants (GHz): 1.654, 0.248, 0.227

## CO[C@@H](O)CCN, C4H11NO2

Vibrational wavenumbers, cm⁻¹: 91, 121, 170, 192, 220, 271, 311, 393, 428, 563, 668, 719, 839, 870, 910, 956, 976, 1069, 1108, 1119, 1153, 1187, 1189, 1233, 1258, 1345, 1366, 1392, 1393, 1426, 1476, 1481, 1497, 1499, 1511, 1524, 1650, 3013, 3025, 3047, 3059, 3092, 3095, 3112, 3145, 3511, 3600, 3639
Zero-point energy: 424 kJ/mol
Entropy at 298.15 K (vibrations below 60 cm^-1 counted as 60): 368.4 J/(mol K)
Rotational constants (GHz): 3.941, 1.822, 1.773

## NCC[C@@H](N=O)c1ccc(Cl)cc1, C9H11ClN2O

Vibrational wavenumbers, cm⁻¹: 34, 40, 60, 74, 155, 163, 181, 222, 250, 292, 305, 347, 390, 415, 463, 500, 544, 634, 656, 714, 735, 773, 833, 840, 844, 879, 919, 950, 968, 984, 1026, 1036, 1095, 1110, 1120, 1121, 1168, 1199, 1221, 1232, 1277, 1312, 1323, 1331, 1357, 1392, 1429, 1441, 1483, 1521, 1531, 1586, 1622, 1646, 1660, 3002, 3042, 3074, 3078, 3098, 3179, 3189, 3213, 3214, 3500, 3588
Zero-point energy: 500 kJ/mol
Entropy at 298.15 K (vibrations below 60 cm^-1 counted as 60): 476.1 J/(mol K)
Rotational constants (GHz): 1.235, 0.366, 0.314